# Geometry (calculated, isolated molecules, Å, at the energy minimum)

49
C15H26N4O3S
C 3.056 0.343 -0.011
C -1.217 -0.645 1.361
H 3.164 0.907 2.841
H -3.340 -0.337 1.108
H -3.797 -2.541 1.305
H -1.294 -1.728 1.492
S -2.728 -2.510 -0.871
H -3.445 1.070 -1.575
C 1.292 -0.858 1.418
H 0.176 0.767 0.550
H 3.163 1.809 -2.060
O 4.179 2.846 -0.619
H -4.952 -2.121 0.014
H 3.518 -2.568 1.170
H -4.564 -0.172 -1.027
C 1.374 -0.257 2.824
C -3.638 -0.006 -1.594
H 1.922 1.421 4.003
H -2.342 0.957 0.483
C 2.995 2.377 -1.143
C -1.157 -0.434 -1.566
H -4.385 -3.784 0.193
N 4.607 -1.166 0.018
C 0.087 -0.319 0.631
H -4.467 0.055 -3.458
C 3.585 -1.609 0.687
H 1.884 4.012 -0.366
H -1.176 -0.890 -2.555
H 1.763 1.777 2.256
H 4.791 2.095 -0.617
C 0.057 -0.910 -0.777
C 2.094 1.051 2.998
N 2.556 -0.699 0.705
C 2.033 3.514 -1.322
H -3.916 -1.419 -3.026
C -4.097 -2.739 0.278
O 0.845 -0.840 3.743
H 0.045 -2.001 -0.701
H -1.084 0.648 -1.727
O 2.346 1.448 -0.221
C -2.489 -0.689 -0.852
H 1.079 3.149 -1.695
C -2.413 -0.133 0.569
H -1.226 -0.204 2.357
H 1.152 -1.931 1.552
N 4.270 0.103 -0.433
H 2.449 4.226 -2.029
H 0.959 -0.637 -1.326
N -3.715 -0.427 -2.985

Structure: CS[C@@]1(CN)CC[C@@H]([C@H](C(C)=O)n2cnnc2O[C@@H](C)O)CC1

25
C7H15NS2
H 3.082 0.655 -1.908
H -0.952 -2.127 -0.367
H -3.004 1.035 -0.056
H 2.702 -0.879 1.192
C -0.152 1.104 0.564
C -2.388 0.976 -0.957
H 0.770 1.620 0.821
H -2.959 1.401 -1.781
H -1.802 -1.118 0.789
S 1.259 -0.615 -1.173
C 0.703 -1.045 1.486
H 1.741 1.728 -1.470
H 2.280 -0.823 2.760
N 2.014 -0.510 1.837
H 0.710 -2.126 1.304
H 2.772 1.011 -0.198
C -1.186 -1.089 -0.117
C -1.991 -0.462 -1.250
H -1.412 -0.491 -2.173
S -0.949 2.046 -0.748
H -2.895 -1.055 -1.405
C 2.309 0.852 -1.168
C 0.118 -0.365 0.243
H -0.795 1.134 1.449
H 0.025 -0.858 2.324

Structure: CS[C@]1(CN)CCCSC1